# Geometry, calculated (gas phase, Å, at the energy minimum)

9
C2H3BrO3
H -1.169 1.212 0.019
O 0.477 0.361 1.448
C -0.804 0.684 -0.852
H 1.420 -1.732 1.679
Br 0.488 1.850 -1.707
H -1.570 0.475 -1.585
C 0.418 -0.550 0.673
O -0.229 -0.547 -0.504
O 0.969 -1.752 0.828

Structure: O=C(O)OCBr

20
C6H10N2O2
C -0.418 -0.688 -0.992
H -0.896 0.516 1.394
H 0.310 -1.650 1.477
H -0.650 -1.393 -4.101
H 1.884 1.763 1.267
O -0.361 0.619 -3.016
H 0.742 1.897 2.613
O -0.587 -1.612 -3.162
N -2.908 -0.949 -0.147
H -0.022 1.269 -0.802
C -0.442 -0.459 -2.499
H 0.091 -1.632 -0.803
H 0.364 2.642 1.061
H 0.778 -0.628 2.824
C 0.815 -0.720 1.740
C 0.828 1.777 1.535
C 0.160 0.488 1.092
H 1.857 -0.789 1.429
C -1.825 -0.857 -0.543
N 0.279 0.406 -0.365

Structure: CC(C)N[C@@H](C#N)C(=O)O

23
C9H12N2
C -1.339 3.029 -0.744
C 0.795 3.300 -0.013
C 0.071 1.099 -0.629
H -1.962 1.048 -1.318
C -0.543 -1.355 -0.078
C 0.319 -0.354 -0.760
H -0.197 -1.884 -2.017
H -0.314 -2.182 2.546
H -0.679 -3.426 0.395
N -0.672 -1.139 -1.519
H -1.384 -0.959 0.482
C 0.057 -2.622 0.460
N -0.388 3.853 -0.292
C -1.164 1.664 -0.930
H -2.291 3.490 -0.974
H 1.561 3.974 0.349
H 1.272 -1.670 1.977
H 1.361 -0.634 -0.866
C 1.071 1.947 -0.163
H 0.899 -2.910 -0.176
H 0.952 -3.378 2.287
H 2.054 1.564 0.080
C 0.521 -2.456 1.902

Structure: CC[C@@H]1N[C@H]1c1ccncc1